# Bond strengths, computed (isolated molecules, 298.15 K, machine-learned potential, ±2 kJ/mol)

## C=CCC(=O)NC[N+](=O)[O-]

| bond | radicals formed | bond dissociation enthalpy (kJ/mol) |
| --- | --- | --- |
| N-H | C=CCC(=O)[N]C[N+](=O)[O-] + [H] | 467.4 |
| C-H | [CH]=CCC(=O)NC[N+](=O)[O-] + [H] | 466.1 |
| C-H | C=[C]CC(=O)NC[N+](=O)[O-] + [H] | 455.1 |
| C-N | C=CCC([NH])=O + [CH2][N+](=O)[O-] | 412.8 |
| C-C | [CH]=C + [CH2]C(=O)NC[N+](=O)[O-] | 408.2 |
| C-N | C=CC[C]=O + [NH]C[N+](=O)[O-] | 405.7 |
| C-H | C=CCC(=O)N[CH][N+](=O)[O-] + [H] | 368.5 |
| C-H | C=C[CH]C(=O)NC[N+](=O)[O-] + [H] | 345.6 |
| C-C | [CH2]C=C + O=[C]NC[N+](=O)[O-] | 320.1 |
| C-N | [CH2]NC(=O)CC=C + O=[N+][O-] | 232.2 |

## CCCC=CCO

| bond | radicals formed | bond dissociation enthalpy (kJ/mol) |
| --- | --- | --- |
| C-H | CCCC=[C]CO + [H] | 459.4 |
| C-H | CCC[C]=CCO + [H] | 452.5 |
| O-H | CCCC=CC[O] + [H] | 441.9 |
| C-H | [CH2]CCC=CCO + [H] | 426.1 |
| C-C | [CH2]CC + [CH]=CCO | 423.0 |
| C-H | C[CH]CC=CCO + [H] | 414.0 |
| C-C | [CH]=CCCC + [CH2]O | 409.6 |
| C-C | [CH3] + [CH2]CC=CCO | 375.7 |
| C-H | CC[CH]C=CCO + [H] | 358.0 |
| C-H | CCCC=C[CH]O + [H] | 336.3 |
| C-O | [CH2]C=CCCC + [OH] | 332.4 |
| C-C | [CH2]C + [CH2]C=CCO | 311.0 |

## C=CN1CSC2(S(N)(=O)=O)CCNC(Sc3ccccc3)CC12

| bond | radicals formed | bond dissociation enthalpy (kJ/mol) |
| --- | --- | --- |
| C-H | [CH]=CN1CSC2(S(N)(=O)=O)CCNC(Sc3ccccc3)CC12 + [H] | 483.3 |
| C-H | C=CN1CSC2(S(N)(=O)=O)CCNC(Sc3[c]cccc3)CC12 + [H] | 482.6 |
| C-H | C=CN1CSC2(S(N)(=O)=O)CCNC(Sc3cc[c]cc3)CC12 + [H] | 476.8 |
| C-H | C=CN1CSC2(S(N)(=O)=O)CCNC(Sc3c[c]ccc3)CC12 + [H] | 475.3 |
| C-H | C=[C]N1CSC2(S(N)(=O)=O)CCNC(Sc3ccccc3)CC12 + [H] | 449.8 |
| N-H | C=CN1CSC2(S([NH])(=O)=O)CCNC(Sc3ccccc3)CC12 + [H] | 449.6 |
| N-H | C=CN1CSC2(S(N)(=O)=O)CC[N]C(Sc3ccccc3)CC12 + [H] | 416.1 |
| C-H | C=CN1CSC2(S(N)(=O)=O)CCNC(Sc3ccccc3)[CH]C12 + [H] | 404.6 |
| C-H | C=CN1CSC2(S(N)(=O)=O)[CH]CNC(Sc3ccccc3)CC12 + [H] | 404.5 |
| C-N | [CH]=C + NS(=O)(=O)C12CCNC(Sc3ccccc3)CC1[N]CS2 | 392.7 |
| C-H | C=CN1CSC2(S(N)(=O)=O)C[CH]NC(Sc3ccccc3)CC12 + [H] | 382.9 |
| C-S | C=CN1CSC2(S(N)(=O)=O)CCNC([S])CC12 + [c]1ccccc1 | 378.1 |
| C-H | C=CN1[CH]SC2(S(N)(=O)=O)CCNC(Sc3ccccc3)CC12 + [H] | 371.1 |
| C-H | C=CN1CSC2(S(N)(=O)=O)CCN[C](Sc3ccccc3)CC12 + [H] | 366.5 |
| C-H | C=CN1CSC2(S(N)(=O)=O)CCNC(Sc3ccccc3)C[C]12 + [H] | 356.3 |
| N-S | C=CN1CSC2([S](=O)=O)CCNC(Sc3ccccc3)CC12 + [NH2] | 319.8 |
| C-S | C=CN1CS[C]2CCNC(Sc3ccccc3)CC21 + N[S](=O)=O | 272.2 |
| C-S | C=CN1CSC2(S(N)(=O)=O)CCN[CH]CC12 + [S]c1ccccc1 | 260.3 |

## CS(=O)(=O)c1cncc([N+](=O)[O-])c1

| bond | radicals formed | bond dissociation enthalpy (kJ/mol) |
| --- | --- | --- |
| C-H | CS(=O)(=O)c1[c]c([N+](=O)[O-])cnc1 + [H] | 488.4 |
| C-H | CS(=O)(=O)c1cn[c]c([N+](=O)[O-])c1 + [H] | 459.8 |
| C-H | CS(=O)(=O)c1[c]ncc([N+](=O)[O-])c1 + [H] | 458.0 |
| C-H | [CH2]S(=O)(=O)c1cncc([N+](=O)[O-])c1 + [H] | 437.2 |
| C-S | C[S](=O)=O + O=[N+]([O-])c1c[c]cnc1 | 335.6 |
| C-S | [CH3] + O=[N+]([O-])c1cncc([S](=O)=O)c1 | 305.2 |
| C-N | CS(=O)(=O)c1c[c]cnc1 + O=[N+][O-] | 292.9 |